Calculated bond dissociation enthalpy by substituent (isolated molecules, 298.15 K, machine-learned potential, ±0.5 kcal/mol):

substituent: molecule; product; bond dissociation enthalpy (kcal/mol)
formyl: CC(=O)Nc1ccccc1C=O; CC(=O)Nc1[c]cccc1C=O + [H]; 113.1
chloro: CC(=O)Nc1ccccc1Cl; CC(=O)Nc1[c]cccc1Cl + [H]; 113.1
tert-butyl: CC(=O)Nc1ccccc1C(C)(C)C; CC(=O)Nc1[c]cccc1C(C)(C)C + [H]; 112.1
bromo: CC(=O)Nc1ccccc1Br; CC(=O)Nc1[c]cccc1Br + [H]; 112.9
H: CC(=O)Nc1ccccc1 (acetamidobenzene); CC(=O)Nc1[c]cccc1 + [H]; 112.9
fluoro: CC(=O)Nc1ccccc1F; CC(=O)Nc1[c]cccc1F + [H]; 113.7
cyclopropyl: CC(=O)Nc1ccccc1C1CC1; CC(=O)Nc1[c]cccc1C1CC1 + [H]; 113.1
dimethylamino: CC(=O)Nc1ccccc1N(C)C; CC(=O)Nc1[c]cccc1N(C)C + [H]; 113.5
hydroxymethyl: CC(=O)Nc1ccccc1CO; CC(=O)Nc1[c]cccc1CO + [H]; 113.2
carboxy: CC(=O)Nc1ccccc1C(=O)O; CC(=O)Nc1[c]cccc1C(=O)O + [H]; 112.8
nitro: CC(=O)Nc1ccccc1[N+](=O)[O-]; CC(=O)Nc1[c]cccc1[N+](=O)[O-] + [H]; 112.5
methoxy: COc1ccccc1NC(C)=O; COc1ccc[c]c1NC(C)=O + [H]; 113.5

4-aminophenyl: Nc1ccc(NC(=S)N[N+](=O)[O-])cc1; [NH]c1ccc(N)cc1 + O=[N+]([O-])N[C]=S; 77.7
fluoromethyl: O=[N+]([O-])NC(=S)NCF; O=[N+]([O-])N[C]=S + [NH]CF; 92.3
H: NC(=S)N[N+](=O)[O-]; [NH2] + O=[N+]([O-])N[C]=S; 97.3
dimethylamino: CN(C)NC(=S)N[N+](=O)[O-]; CN(C)[NH] + O=[N+]([O-])N[C]=S; 72.0
cyclopropyl: O=[N+]([O-])NC(=S)NC1CC1; O=[N+]([O-])N[C]=S + [NH]C1CC1; 90.5
cyano: N#CNC(=S)N[N+](=O)[O-]; N#C[NH] + O=[N+]([O-])N[C]=S; 77.2

methylthio: COC(C)CCSC; CO[C](C)CCSC + [H]; 95.6
vinyl: C=CCCC(C)OC; C=CCC[C](C)OC + [H]; 95.6
hydroxymethyl: COC(C)CCCO; CO[C](C)CCCO + [H]; 94.7
chloro: COC(C)CCCl; CO[C](C)CCCl + [H]; 95.9
nitro: COC(C)CC[N+](=O)[O-]; CO[C](C)CC[N+](=O)[O-] + [H]; 95.4
carboxy: COC(C)CCC(=O)O; CO[C](C)CCC(=O)O + [H]; 95.7
acetamido: COC(C)CCNC(C)=O; CO[C](C)CCNC(C)=O + [H]; 95.5
aminomethyl: COC(C)CCCN; CO[C](C)CCCN + [H]; 95.0
formyl: COC(C)CCC=O; CO[C](C)CCC=O + [H]; 95.5
acetoxy: COC(C)CCOC(C)=O; CO[C](C)CCOC(C)=O + [H]; 95.0
carbamoyl: COC(C)CCC(N)=O; CO[C](C)CCC(N)=O + [H]; 95.5
bromo: COC(C)CCBr; CO[C](C)CCBr + [H]; 95.8